Distorted molecules, calculated positions (Å) and forces (kcal/mol/Å, ±0.2). Atoms in the order of the SMILES, hydrogens last

COO[C@H]1CCC[C@@H]1CO

Energy above the relaxed shape: 34.3 kcal/mol

atom	x (Å)	y (Å)	z (Å)	Fx (kcal/mol/Å)	Fy (kcal/mol/Å)	Fz (kcal/mol/Å)
C1	-0.444	2.832	1.521	59.2	24.7	8.2
O2	-1.171	1.704	1.095	-14.3	43.7	-13.3
O3	-0.479	0.607	1.582	23.2	-42.0	-1.3
C4	0.227	0.023	0.445	53.5	5.1	103.9
C5	1.049	-1.177	1.094	0.8	1.4	-29.0
C6	1.101	-2.111	-0.155	-73.3	-13.1	52.4
C7	-0.373	-2.046	-0.777	73.6	72.6	93.6
C8	-0.643	-0.475	-0.584	-44.8	-67.1	-33.6
C9	-0.434	0.211	-1.855	43.5	-38.2	-83.2
O10	-0.613	1.568	-1.860	-35.5	31.3	44.4
H11	-0.335	2.886	2.627	-14.0	-3.3	-14.8
H12	-0.894	3.747	1.119	-6.8	-10.9	3.2
H13	0.675	2.876	1.172	-45.1	-12.8	2.6
H14	0.982	0.761	0.135	-10.7	-1.6	-8.3
H15	2.053	-0.880	1.499	-22.5	-2.7	-12.8
H16	0.499	-1.659	1.916	-1.8	6.9	-8.1
H17	1.407	-3.102	0.038	-4.0	-34.0	21.6
H18	1.845	-1.878	-0.785	52.7	43.4	-62.0
H19	-0.332	-2.347	-1.738	-11.0	-24.4	-71.5
H20	-0.990	-2.591	-0.106	-17.2	-14.0	1.5
H21	-1.705	-0.429	-0.355	-1.7	12.3	11.4
H22	0.624	0.064	-2.221	-14.1	-4.5	12.1
H23	-1.010	-0.330	-2.653	-2.0	16.2	11.9
H24	-1.087	1.719	-0.999	12.1	10.9	-28.9

O=C1NC(=O)[C@H](c2ccco2)[C@H]1c1ccco1

Energy above the relaxed shape: 269.4 kcal/mol

atom	x (Å)	y (Å)	z (Å)	Fx (kcal/mol/Å)	Fy (kcal/mol/Å)	Fz (kcal/mol/Å)
O1	1.674	-1.196	-2.910	1.4	-9.2	26.0
C2	1.253	-1.249	-1.799	-62.2	-15.4	82.7
N3	1.338	-2.361	-0.730	147.7	-34.7	-322.1
C4	0.890	-2.160	0.377	-67.8	-58.9	225.3
O5	0.895	-3.022	1.280	1.0	28.4	-13.3
C6	0.247	-0.844	0.499	192.6	56.1	-46.7
C7	-0.927	-0.777	1.076	-246.0	-8.4	141.1
C8	-1.592	-0.247	2.562	802.7	137.9	-85.7
C9	-2.666	-0.432	2.484	-690.1	-96.2	73.6
C10	-3.161	-1.132	1.491	-50.8	-125.4	-196.4
O11	-2.031	-1.459	0.427	3.1	75.8	117.5
C12	0.223	-0.353	-0.947	137.4	58.5	10.0
C13	0.690	1.077	-0.934	9.9	108.4	-85.4
C14	0.169	2.281	-1.632	39.7	-68.6	52.9
C15	1.159	3.282	-1.462	19.7	-28.6	34.8
C16	2.240	2.777	-0.740	-265.2	-96.6	-100.1
O17	2.029	1.433	-0.643	-26.4	-36.9	42.0
H18	1.915	-3.160	-1.155	-31.3	26.3	45.7
H19	1.120	-0.136	1.079	-56.3	-43.4	-28.8
H20	-0.770	0.455	2.960	-48.3	-32.0	7.2
H21	-3.414	-0.277	3.341	19.7	4.6	-28.9
H22	-4.100	-1.729	0.967	53.7	49.3	54.3
H23	-0.677	-0.326	-1.361	-90.4	-8.6	-41.9
H24	-0.768	2.369	-2.144	-5.5	0.0	2.3
H25	1.080	4.277	-1.727	-5.9	40.2	-14.2
H26	3.083	3.070	-0.580	217.7	77.4	48.1

COC(=O)CC(=O)[C@H](O)C(=O)OC

Energy above the relaxed shape: 31.5 kcal/mol

atom	x (Å)	y (Å)	z (Å)	Fx (kcal/mol/Å)	Fy (kcal/mol/Å)	Fz (kcal/mol/Å)
C1	-3.342	-0.388	-0.795	-118.1	-21.6	139.6
O2	-2.736	0.108	0.433	-41.5	16.3	-23.3
C3	-1.481	-0.077	0.514	100.3	-64.2	-4.8
O4	-0.800	-0.802	-0.261	-41.2	48.0	35.4
C5	-0.887	0.482	1.801	43.7	-4.6	-21.7
C6	0.671	0.516	1.742	17.0	-25.8	14.8
O7	1.412	-0.031	2.568	-41.3	27.2	-34.6
C8	1.267	1.283	0.537	48.7	-32.8	40.0
O9	0.408	2.239	0.111	-11.2	20.2	-12.2
C10	1.636	0.320	-0.631	-18.3	47.4	-2.3
O11	1.355	0.692	-1.772	17.2	-28.7	32.1
O12	2.301	-0.711	-0.183	15.0	-28.5	-44.2
C13	2.656	-1.696	-1.276	-105.9	47.3	10.6
H14	-3.032	0.079	-1.587	52.5	49.4	-100.7
H15	-3.351	-1.451	-0.744	9.8	-14.8	-13.3
H16	-4.441	-0.048	-0.586	41.9	-16.2	-16.7
H17	-1.206	1.478	1.946	-11.9	26.1	1.9
H18	-1.152	-0.079	2.663	-9.7	-17.1	12.6
H19	2.278	1.667	0.950	-31.4	-6.8	-16.6
H20	0.521	2.214	-0.846	-6.5	5.2	-9.3
H21	3.148	-2.455	-0.816	27.5	-49.3	30.1
H22	3.194	-1.228	-2.015	34.8	28.0	-32.9
H23	1.658	-1.955	-1.741	28.5	-4.7	15.6

ClC/C=C\CBr

Energy above the relaxed shape: 51.2 kcal/mol

atom	x (Å)	y (Å)	z (Å)	Fx (kcal/mol/Å)	Fy (kcal/mol/Å)	Fz (kcal/mol/Å)
Cl1	2.648	-0.217	0.946	-11.0	17.7	-8.0
C2	1.212	0.926	0.474	-11.5	-96.6	46.1
C3	-0.024	0.137	1.107	10.5	11.2	-87.6
C4	-0.935	-0.538	0.296	141.7	80.7	-15.6
C5	-0.709	-0.609	-1.265	-60.8	-80.0	39.3
Br6	-2.223	0.565	-1.923	21.2	-14.0	-5.2
H7	1.412	1.132	-0.546	-18.0	-6.8	-23.5
H8	1.399	1.772	1.009	10.7	52.6	35.8
H9	-0.081	0.128	2.197	-0.2	3.5	-10.2
H10	-1.638	-0.858	0.944	-73.3	-46.8	11.1
H11	-1.092	-1.862	-1.434	32.7	90.3	-8.3
H12	0.295	-0.323	-1.748	-42.0	-11.9	26.1